Electron affinities of radicals (computed, gas phase, 298.15 K, ±0.5 kcal/mol)

radical	anion	electron affinity (kcal/mol)
NC(=O)c1cnc(Br)c(OC(=O)C2[N]CCCO2)c1	NC(=O)c1cnc(Br)c(OC(=O)C2[N-]CCCO2)c1	47.2
[NH]C(=O)c1cn[nH]c1	[NH-]C(=O)c1cn[nH]c1	68.3
[NH]C(=O)c1cn[nH]n1	[NH-]C(=O)c1cn[nH]n1	73.0
[NH]C(=O)c1ccnc(C=Cc2nccnc2Oc2ccccc2)c1	[NH-]C(=O)c1ccnc(C=Cc2nccnc2Oc2ccccc2)c1	79.4
[NH]C(=O)c1cnc(Br)c(OC(=O)C2NCCCO2)c1	[NH-]C(=O)c1cnc(Br)c(OC(=O)C2NCCCO2)c1	81.4
[NH]C(=O)c1cnnc2ccccc12	[NH-]C(=O)c1cnnc2ccccc12	82.6
NC(=O)C1=C[N]N=C1	NC(=O)c1cn[n-]c1	82.9
[NH]C(=O)c1ccnnc1	[NH-]C(=O)c1ccnnc1	83.6
[NH]C(=O)c1cnncn1	[NH-]C(=O)c1cnncn1	83.8
[NH]C(=O)c1cnon1	[NH-]C(=O)c1cnon1	84.3
NC(=O)c1cnnc2c1[N]C(F)=C2OC(=O)c1ccccc1	NC(=O)c1cnnc2c(OC(=O)c3ccccc3)c(F)[n-]c12	85.2
[NH]C(=O)c1cnnnc1	[NH-]C(=O)c1cnnnc1	89.5
[NH]C(=O)c1cnnc2c(OC(=O)c3ccccc3)c(F)[nH]c12	[NH-]C(=O)c1cnnc2c(OC(=O)c3ccccc3)c(F)[nH]c12	92.6